Bond dissociation enthalpy by substituent (computed, gas phase, 298.15 K, from a machine-learned potential, ±3 kJ/mol):

{"substituent": "hydroxy", "molecule": "OCC(F)CO", "product": "[O]CC(F)CO + [H]", "bond_dissociation_enthalpy_kj_per_mol": 443.8}
{"substituent": "tert-butyl", "molecule": "CC(C)(C)CC(F)CO", "product": "CC(C)(C)CC(F)C[O] + [H]", "bond_dissociation_enthalpy_kj_per_mol": 445.6}
{"substituent": "methoxy", "molecule": "COCC(F)CO", "product": "COCC(F)C[O] + [H]", "bond_dissociation_enthalpy_kj_per_mol": 446.1}
{"substituent": "methoxycarbonyl", "molecule": "COC(=O)CC(F)CO", "product": "COC(=O)CC(F)C[O] + [H]", "bond_dissociation_enthalpy_kj_per_mol": 446.1}
{"substituent": "dihydroxyboryl", "molecule": "OCC(F)CB(O)O", "product": "[O]CC(F)CB(O)O + [H]", "bond_dissociation_enthalpy_kj_per_mol": 446.8}
{"substituent": "H", "molecule": "CC(F)CO", "product": "CC(F)C[O] + [H]", "bond_dissociation_enthalpy_kj_per_mol": 446.8}
{"substituent": "aminomethyl", "molecule": "NCCC(F)CO", "product": "NCCC(F)C[O] + [H]", "bond_dissociation_enthalpy_kj_per_mol": 447.5}
{"substituent": "trifluoromethyl", "molecule": "OCC(F)CC(F)(F)F", "product": "[O]CC(F)CC(F)(F)F + [H]", "bond_dissociation_enthalpy_kj_per_mol": 447.9}

{"substituent": "methylthio", "molecule": "C=CCC(C=C)OC(=O)CSC", "product": "[CH]=CC(CC=C)OC(=O)CSC + [H]", "bond_dissociation_enthalpy_kj_per_mol": 465.4}
{"substituent": "acetyl", "molecule": "C=CCC(C=C)OC(=O)CC(C)=O", "product": "[CH]=CC(CC=C)OC(=O)CC(C)=O + [H]", "bond_dissociation_enthalpy_kj_per_mol": 466.5}
{"substituent": "2-thienyl", "molecule": "C=CCC(C=C)OC(=O)Cc1cccs1", "product": "[CH]=CC(CC=C)OC(=O)Cc1cccs1 + [H]", "bond_dissociation_enthalpy_kj_per_mol": 466.7}
{"substituent": "H", "molecule": "C=CCC(C=C)OC(C)=O", "product": "[CH]=CC(CC=C)OC(C)=O + [H]", "bond_dissociation_enthalpy_kj_per_mol": 466.8}
{"substituent": "phenyl", "molecule": "C=CCC(C=C)OC(=O)Cc1ccccc1", "product": "[CH]=CC(CC=C)OC(=O)Cc1ccccc1 + [H]", "bond_dissociation_enthalpy_kj_per_mol": 467.6}
{"substituent": "methoxy", "molecule": "C=CCC(C=C)OC(=O)COC", "product": "[CH]=CC(CC=C)OC(=O)COC + [H]", "bond_dissociation_enthalpy_kj_per_mol": 468.3}

{"substituent": "methyl", "molecule": "Cc1cccc2ccc(Cc3ccccc3)cc12", "product": "Cc1[c]ccc2ccc(Cc3ccccc3)cc12 + [H]", "bond_dissociation_enthalpy_kj_per_mol": 470.8}
{"substituent": "mercapto", "molecule": "Sc1cccc2ccc(Cc3ccccc3)cc12", "product": "Sc1[c]ccc2ccc(Cc3ccccc3)cc12 + [H]", "bond_dissociation_enthalpy_kj_per_mol": 471.2}
{"substituent": "H", "molecule": "c1ccc(Cc2ccc3ccccc3c2)cc1", "product": "[c]1ccc2ccc(Cc3ccccc3)cc2c1 + [H]", "bond_dissociation_enthalpy_kj_per_mol": 471.4}
{"substituent": "amino", "molecule": "Nc1cccc2ccc(Cc3ccccc3)cc12", "product": "Nc1[c]ccc2ccc(Cc3ccccc3)cc12 + [H]", "bond_dissociation_enthalpy_kj_per_mol": 473.8}
{"substituent": "hydroxy", "molecule": "Oc1cccc2ccc(Cc3ccccc3)cc12", "product": "Oc1[c]ccc2ccc(Cc3ccccc3)cc12 + [H]", "bond_dissociation_enthalpy_kj_per_mol": 474.8}
{"substituent": "bromo", "molecule": "Brc1cccc2ccc(Cc3ccccc3)cc12", "product": "Brc1[c]ccc2ccc(Cc3ccccc3)cc12 + [H]", "bond_dissociation_enthalpy_kj_per_mol": 476.0}
{"substituent": "chloro", "molecule": "Clc1cccc2ccc(Cc3ccccc3)cc12", "product": "Clc1[c]ccc2ccc(Cc3ccccc3)cc12 + [H]", "bond_dissociation_enthalpy_kj_per_mol": 478.5}
{"substituent": "fluoro", "molecule": "Fc1cccc2ccc(Cc3ccccc3)cc12", "product": "Fc1[c]ccc2ccc(Cc3ccccc3)cc12 + [H]", "bond_dissociation_enthalpy_kj_per_mol": 482.7}